Computed forces (kJ/mol/nm, ±9) and positions (nm), distorted molecules. Atoms in the order of the SMILES, hydrogens last

**ClC/C=C/C=C\C=C\Cc1ccccc1**

Energy above the relaxed shape: 156.3 kJ/mol

atom  Fx (kJ/mol/nm)  Fy (kJ/mol/nm)  Fz (kJ/mol/nm)  x (nm)   y (nm)   z (nm)
Cl1   152             -161            13              -0.5514  0.0305   0.1545
C2    1520            -559            1683            -0.4468  0.0266   0.0071
C3    -2481           -166            -242            -0.3640  0.1491   0.0002
C4    3074            -1582           -119            -0.2343  0.1414   -0.0008
C5    3368            2549            -632            -0.1516  0.2550   -0.0151
C6    -3332           2               625             -0.0094  0.2622   -0.0227
C7    -2138           -2649           -183            0.0763   0.1493   -0.0116
C8    3030            689             467             0.2070   0.1587   -0.0161
C9    -1351           -631            -509            0.3078   0.0453   -0.0061
C10   1218            108             2254            0.2359   -0.0892  -0.0026
C11   102             1119            -261            0.2062   -0.1622  -0.1180
C12   -785            -1592           6265            0.1404   -0.2788  -0.1171
C13   2568            5108            -3153           0.1054   -0.3411  0.0214
C14   826             1058            -2164           0.1414   -0.2703  0.1348
C15   -1236           -1097           499             0.2125   -0.1435  0.1238
H16   -493            796             330             -0.3839  -0.0659  0.0070
H17   -1549           -26             -1888           -0.5142  0.0172   -0.0695
H18   125             -312            162             -0.4148  0.2453   -0.0110
H19   -937            1033            100             -0.1797  0.0424   0.0039
H20   46              -845            251             -0.1990  0.3547   -0.0284
H21   -199            -175            -169            0.0373   0.3605   -0.0272
H22   1162            2232            -72             0.0257   0.0424   -0.0062
H23   -744            -630            -189            0.2580   0.2582   -0.0165
H24   397             305             -325            0.3694   0.0440   -0.0948
H25   -165            -42             -40             0.3736   0.0587   0.0801
H26   212             377             -800            0.2340   -0.1190  -0.2107
H27   -536            -1279           -2541           0.1145   -0.3368  -0.1957
H28   -1509           -2879           265             0.0641   -0.4324  0.0196
H29   -138            -355            1661            0.1177   -0.3150  0.2255
H30   -208            -393            -1289           0.2394   -0.0918  0.2201

**CC[C@@H](C=O)/C=C/C(=O)OC**

Energy above the relaxed shape: 526.4 kJ/mol

atom  Fx (kJ/mol/nm)  Fy (kJ/mol/nm)  Fz (kJ/mol/nm)  x (nm)   y (nm)   z (nm)
C1    -4430           3949            1954            -0.1007  -0.2633  0.0916
C2    5760            -4688           4191            -0.1808  -0.1223  0.1511
C3    5300            864             -9361           -0.1843  -0.0042  0.0818
C4    -989            -3707           4706            -0.2507  0.1149   0.1192
O5    -508            1768            -474            -0.3065  0.1062   0.2280
C6    -2813           -73             8703            -0.0220  0.0328   0.0391
C7    1245            -674            -8036           0.0270   0.0577   -0.0720
C8    2432            2978            -1048           0.1685   0.0928   -0.0914
O9    -1778           -1408           -1217           0.2499   0.1296   -0.0057
O10   694             311             2682            0.1990   0.1151   -0.2300
C11   -2200           -11746          622             0.3444   0.1754   -0.2422
H12   -1441           -866            -2841           -0.1564  -0.2792  0.0086
H13   3989            615             -585            -0.0085  -0.2393  0.0649
H14   256             -1102           1363            -0.1206  -0.3416  0.1568
H15   -4430           -1608           1169            -0.2707  -0.1490  0.1803
H16   -761            220             -1513           -0.1272  -0.1101  0.2541
H17   -14             743             2534            -0.2117  -0.0302  -0.0376
H18   -180            3734            -2210           -0.2417  0.1903   0.0550
H19   -1753           -560            -1395           0.0529   0.0524   0.1288
H20   787             778             1656            -0.0275  0.0327   -0.1714
H21   -473            2516            -1527           0.4010   0.0868   -0.1849
H22   917             64              -3355           0.3460   0.1710   -0.3422
H23   389             7891            3982            0.3474   0.2582   -0.2023

**C=CCOCOC[N+](=O)[O-]**

Energy above the relaxed shape: 218.4 kJ/mol

atom  Fx (kJ/mol/nm)  Fy (kJ/mol/nm)  Fz (kJ/mol/nm)  x (nm)   y (nm)   z (nm)
C1    -21             0               10              -0.1582  -0.2785  -0.0478
C2    10              29              12              -0.0945  -0.1996  -0.1341
C3    -37             -27             4               -0.0995  -0.0504  -0.1275
O4    -1              11              80              0.0313   0.0065   -0.1132
C5    -80             -1979           -177            0.0870   -0.0139  0.0123
O6    1276            -2784           -1113           0.0220   0.0641   0.1123
C7    -5583           6873            6356            0.0618   0.1828   0.0803
N8    1561            -833            -1464           0.1712   0.2477   0.1554
O9    747             -139            1068            0.2522   0.1660   0.1945
O10   -534            -348            121             0.1848   0.3689   0.1560
H11   -1              -4              4               -0.1539  -0.3861  -0.0559
H12   7               -11             -7              -0.2174  -0.2367  0.0326
H13   7               -14             -18             -0.0346  -0.2420  -0.2137
H14   4               4               -10             -0.1638  -0.0178  -0.0454
H15   5               2               6               -0.1377  -0.0086  -0.2204
H16   11              -19             55              0.1918   0.0139   0.0050
H17   100             -139            -150            0.0758   -0.1166  0.0465
H18   2269            -1124           -1971           -0.0368  0.2524   0.1530
H19   260             503             -2809           0.0412   0.2317   -0.0068

**CC(C)[C@@H]1OCOO1**

Energy above the relaxed shape: 548.4 kJ/mol

atom  Fx (kJ/mol/nm)  Fy (kJ/mol/nm)  Fz (kJ/mol/nm)  x (nm)   y (nm)   z (nm)
C1    -1326           -3481           726             0.1121   -0.1062  -0.1213
C2    -1463           2280            809             0.0802   -0.0454  0.0134
C3    719             -5493           -6820           0.0763   -0.1335  0.1374
C4    -358            -9177           1180            -0.0600  0.0315   0.0034
O5    9068            -8338           -11901          -0.0777  0.1205   -0.0859
C6    -5555           13938           8370            -0.1516  0.2044   -0.0578
O7    -7773           3859            -2983           -0.2081  0.1539   0.0690
O8    6602            -2128           7981            -0.1076  0.0924   0.1093
H9    196             1187            277             0.2006   -0.1732  -0.1252
H10   543             1906            -299            0.0369   -0.1952  -0.1349
H11   -7              -10             -430            0.1089   -0.0328  -0.1995
H12   641             297             129             0.1484   0.0359   0.0325
H13   1609            555             422             0.1630   -0.1956  0.1425
H14   -440            1754            -194            0.0174   -0.2320  0.1218
H15   -1650           2920            5637            0.0495   -0.1000  0.2221
H16   1440            686             -726            -0.1423  -0.0544  -0.0075
H17   -1251           245             -789            -0.0815  0.2868   -0.0081
H18   -995            -998            -1389           -0.2211  0.2664   -0.1095